# Deprotonation enthalpies (computed, isolated molecules, 298.15 K, ±2 kJ/mol)

## O=C1CCCC1F

{"ion_formed": "O=C1[CH-]CCC1F", "atom": "C", "deprotonation_enthalpy_kj_per_mol": 1500.2}
{"ion_formed": "O=C1CCC[C-]1F", "atom": "C", "deprotonation_enthalpy_kj_per_mol": 1521.2}

## O=C1CCCC1O

{"ion_formed": "O=C1[CH-]CCC1O", "atom": "C", "deprotonation_enthalpy_kj_per_mol": 1495.2}
{"ion_formed": "O=C1CCC[C-]1O", "atom": "C", "deprotonation_enthalpy_kj_per_mol": 1519.3}
{"ion_formed": "O=C1CCCC1[O-]", "atom": "O", "deprotonation_enthalpy_kj_per_mol": 1532.9}

## O=C1CCCC1OC(F)(F)F

{"ion_formed": "O=C1CCC[C-]1OC(F)(F)F", "atom": "C", "deprotonation_enthalpy_kj_per_mol": 1478.7}
{"ion_formed": "O=C1[CH-]CCC1OC(F)(F)F", "atom": "C", "deprotonation_enthalpy_kj_per_mol": 1485.2}

## O=C1CCCC1S

{"ion_formed": "O=C1CCCC1[S-]", "atom": "S", "deprotonation_enthalpy_kj_per_mol": 1436.2}
{"ion_formed": "O=C1CCC[C-]1S", "atom": "C", "deprotonation_enthalpy_kj_per_mol": 1490.3}
{"ion_formed": "O=C1[CH-]CCC1S", "atom": "C", "deprotonation_enthalpy_kj_per_mol": 1492.0}

## O=C1CCCC1[SiH3]

{"ion_formed": "O=C1CCC[C-]1[SiH3]", "atom": "C", "deprotonation_enthalpy_kj_per_mol": 1480.3}
{"ion_formed": "O=C1[CH-]CCC1[SiH3]", "atom": "C", "deprotonation_enthalpy_kj_per_mol": 1515.8}

## O=C1CCCC1c1ccc(C(F)(F)F)cc1

{"ion_formed": "O=C1CCC[C-]1c1ccc(C(F)(F)F)cc1", "atom": "C", "deprotonation_enthalpy_kj_per_mol": 1414.7}
{"ion_formed": "O=C1[CH-]CCC1c1ccc(C(F)(F)F)cc1", "atom": "C", "deprotonation_enthalpy_kj_per_mol": 1487.3}

## O=C1CCCC1c1ccc(Cl)cc1

{"ion_formed": "O=C1CCC[C-]1c1ccc(Cl)cc1", "atom": "C", "deprotonation_enthalpy_kj_per_mol": 1433.3}
{"ion_formed": "O=C1[CH-]CCC1c1ccc(Cl)cc1", "atom": "C", "deprotonation_enthalpy_kj_per_mol": 1497.1}

## O=C1CCCC1c1ccc(F)cc1

{"ion_formed": "O=C1CCC[C-]1c1ccc(F)cc1", "atom": "C", "deprotonation_enthalpy_kj_per_mol": 1444.5}
{"ion_formed": "O=C1[CH-]CCC1c1ccc(F)cc1", "atom": "C", "deprotonation_enthalpy_kj_per_mol": 1501.2}